## Bond dissociation enthalpies (computed, gas phase, 298.15 K, some bonds left out, machine-learned potential, ±2 kJ/mol)

### C=C(C)C1C(=O)NC1S(C)(=O)=O

bond	radicals formed	bond dissociation enthalpy (kJ/mol)
C-H	[CH]=C(C)C1C(=O)NC1S(C)(=O)=O + [H] (hydrogen atom)	471
N-H	C=C(C)C1C(=O)[N]C1S(C)(=O)=O + [H] (hydrogen atom)	453
C-H	[CH2]S(=O)(=O)C1NC(=O)C1C(=C)C + [H] (hydrogen atom)	440
C-C	C=[C]C1C(=O)NC1S(C)(=O)=O + [CH3] (methyl radical)	422
C-C	C=[C]C + CS(=O)(=O)C1[CH]C(=O)N1	419
C-H	C=C(C)C1[C](S(C)(=O)=O)NC1=O + [H] (hydrogen atom)	405
C-H	[CH2]C(=C)C1C(=O)NC1S(C)(=O)=O + [H] (hydrogen atom)	373
C-H	C=C(C)[C]1C(=O)NC1S(C)(=O)=O + [H] (hydrogen atom)	353
C-S	C=C(C)C1C(=O)NC1[S](=O)=O + [CH3] (methyl radical)	301
C-S	C=C(C)C1[CH]NC1=O + C[S](=O)=O	290

### C=C(C)C1NC(=O)C1CCO

bond	radicals formed	bond dissociation enthalpy (kJ/mol)
C-H	[CH]=C(C)C1NC(=O)C1CCO + [H] (hydrogen atom)	471
N-H	C=C(C)C1[N]C(=O)C1CCO + [H] (hydrogen atom)	462
O-H	C=C(C)C1NC(=O)C1CC[O] + [H] (hydrogen atom)	451
C-C	C=[C]C1NC(=O)C1CCO + [CH3] (methyl radical)	424
C-C	C=[C]C + O=C1N[CH]C1CCO	416
C-H	C=C(C)C1NC(=O)C1[CH]CO + [H] (hydrogen atom)	416
C-O	[CH2]CC1C(=O)NC1C(=C)C + [OH] (hydroxyl radical)	407
C-H	C=C(C)C1NC(=O)[C]1CCO + [H] (hydrogen atom)	401
C-C	C=C(C)C1[CH]C(=O)N1 + [CH2]CO	396
C-H	C=C(C)C1NC(=O)C1C[CH]O + [H] (hydrogen atom)	390
C-C	[CH2]C1C(=O)NC1C(=C)C + [CH2]O	373
C-H	[CH2]C(=C)C1NC(=O)C1CCO + [H] (hydrogen atom)	372
C-H	C=C(C)[C]1NC(=O)C1CCO + [H] (hydrogen atom)	358

### C=C(C)C1NC(=O)C1CN

bond	radicals formed	bond dissociation enthalpy (kJ/mol)
C-H	[CH]=C(C)C1NC(=O)C1CN + [H] (hydrogen atom)	471
N-H	C=C(C)C1[N]C(=O)C1CN + [H] (hydrogen atom)	454
N-H	C=C(C)C1NC(=O)C1C[NH] + [H] (hydrogen atom)	423
C-C	C=[C]C1NC(=O)C1CN + [CH3] (methyl radical)	423
C-H	C=C(C)C1NC(=O)[C]1CN + [H] (hydrogen atom)	417
C-C	C=[C]C + NCC1[CH]NC1=O	416
C-H	C=C(C)C1NC(=O)C1[CH]N + [H] (hydrogen atom)	382
C-H	[CH2]C(=C)C1NC(=O)C1CN + [H] (hydrogen atom)	376
C-N	[CH2]C1C(=O)NC1C(=C)C + [NH2] (amino radical)	363
C-H	C=C(C)[C]1NC(=O)C1CN + [H] (hydrogen atom)	360
C-C	C=C(C)C1[CH]C(=O)N1 + [CH2]N	359

### C=C(C)C1NC(=O)C1N

bond	radicals formed	bond dissociation enthalpy (kJ/mol)
C-H	[CH]=C(C)C1NC(=O)C1N + [H] (hydrogen atom)	471
C-C	C=[C]C1NC(=O)C1N + [CH3] (methyl radical)	426
N-H	C=C(C)C1NC(=O)C1[NH] + [H] (hydrogen atom)	417
C-C	C=[C]C + NC1[CH]NC1=O	415
C-H	[CH2]C(=C)C1NC(=O)C1N + [H] (hydrogen atom)	375
C-H	C=C(C)C1NC(=O)[C]1N + [H] (hydrogen atom)	372
C-N	C=C(C)C1[CH]C(=O)N1 + [NH2] (amino radical)	371
C-H	C=C(C)[C]1NC(=O)C1N + [H] (hydrogen atom)	357

### C=CC1C(=O)NC1C#N

bond	radicals formed	bond dissociation enthalpy (kJ/mol)
C-C	C=CC1[CH]NC1=O + [C]#N	481
C-H	[CH]=CC1C(=O)NC1C#N + [H] (hydrogen atom)	468
N-H	C=CC1C(=O)[N]C1C#N + [H] (hydrogen atom)	462
C-H	C=[C]C1C(=O)NC1C#N + [H] (hydrogen atom)	451
C-C	[CH]=C (vinyl radical) + N#CC1[CH]C(=O)N1	430
C-H	C=CC1[C](C#N)NC1=O + [H] (hydrogen atom)	373
C-H	C=C[C]1C(=O)NC1C#N + [H] (hydrogen atom)	358

### C=CC1C(=O)NC1c1ccccc1

bond	radicals formed	bond dissociation enthalpy (kJ/mol)
C-H	C=CC1C(=O)NC1c1cc[c]cc1 + [H] (hydrogen atom)	473
C-H	C=CC1C(=O)NC1c1[c]cccc1 + [H] (hydrogen atom)	472
C-H	C=CC1C(=O)NC1c1c[c]ccc1 + [H] (hydrogen atom)	472
C-H	[CH]=CC1C(=O)NC1c1ccccc1 + [H] (hydrogen atom)	469
C-H	C=[C]C1C(=O)NC1c1ccccc1 + [H] (hydrogen atom)	452
C-C	C=CC1[CH]NC1=O + [c]1ccccc1 (phenyl radical)	431
C-C	[CH]=C (vinyl radical) + O=C1[CH]C(c2ccccc2)N1	426
C-H	C=CC1[C](c2ccccc2)NC1=O + [H] (hydrogen atom)	360
C-H	C=C[C]1C(=O)NC1c1ccccc1 + [H] (hydrogen atom)	355